**Geometry and vibrations, calculated (gas phase, Å, at the energy minimum)**

OC[C@H]1OC[C@]1(F)C#CC[C@H]1CCN[C@@H]1/C=N/c1cnn[nH]1, C14H18FN5O2

40
OC[C@H]1OC[C@]1(F)C#CC[C@H]1CCN[C@@H]1/C=N/c1cnn[nH]1
C 0.7394 -1.7958 2.4096
C 0.4172 4.0279 1.5000
H -1.9155 -1.2477 1.2626
H 1.4881 -2.2826 -2.8377
O -2.9295 -1.3453 3.7148
C 0.1242 -2.4628 0.0667
N 0.0261 2.3681 -0.3103
H 1.7451 2.2949 -3.1897
H -2.3247 -0.7165 4.1174
C -0.0679 1.1296 -0.5960
C -0.1542 -2.6290 1.4816
C -2.1557 -2.3518 3.1002
C 0.9490 -0.2236 -2.4744
H 0.5974 -0.1468 -4.6043
H -0.4812 2.6269 -2.5036
H -0.2162 -1.9271 -3.0857
C 0.1684 2.7679 1.0121
C 1.2667 0.3079 -3.8717
N 0.4790 3.9717 2.8549
C 0.6410 -1.7205 -2.4415
H 1.6304 -1.3505 1.9761
N 0.0884 1.9996 2.1295
N 0.2736 2.7399 3.2330
H -2.8475 -3.0727 2.6688
F -0.2464 -3.9590 1.8192
H -1.1592 0.0709 -2.0398
C -0.2380 0.6681 -2.0158
C 0.9412 1.7837 -3.7340
H 1.8058 -0.0318 -1.8231
C -1.3033 -1.7479 2.0110
H 0.8034 2.2823 -4.6914
H -0.0372 0.3403 0.1608
H 0.9660 -2.3149 3.3399
H 0.5517 4.9435 0.9548
H -1.5254 -2.8749 3.8236
N -0.3189 1.7531 -2.9883
C 0.3514 -2.1698 -1.0818
H 2.2960 0.1145 -4.1681
O -0.3273 -0.8275 2.5839
H -0.1018 1.0079 2.2367

Vibrational wavenumbers, cm⁻¹: 16, 24, 51, 60, 73, 80, 90, 99, 116, 120, 130, 161, 178, 195, 231, 256, 284, 297, 318, 326, 391, 400, 402, 416, 455, 466, 490, 540, 566, 580, 604, 636, 650, 678, 705, 804, 821, 824, 836, 851, 857, 865, 910, 912, 932, 962, 968, 982, 994, 1010, 1020, 1036, 1055, 1070, 1080, 1093, 1097, 1103, 1115, 1127, 1132, 1138, 1161, 1189, 1197, 1205, 1210, 1225, 1232, 1235, 1238, 1294, 1299, 1313, 1314, 1338, 1340, 1347, 1352, 1365, 1369, 1382, 1387, 1398, 1401, 1436, 1478, 1480, 1484, 1493, 1501, 1516, 1531, 1613, 1696, 2312, 2974, 2984, 3032, 3039, 3043, 3052, 3054, 3071, 3089, 3098, 3099, 3116, 3120, 3148, 3284, 3465, 3529, 3819
Zero-point energy: 849.5 kJ/mol
Entropy at 298.15 K (vibrations below 60 cm^-1 counted as 60): 625.0 J/(mol K)
Rotational constants (GHz): 0.295, 0.224, 0.141

CC(C)[C@H]1C[C@H](F)C(=O)O1, C7H11FO2

21
CC(C)[C@H]1C[C@H](F)C(=O)O1
C -1.1240 1.1804 1.7153
H 1.4813 1.8929 1.9962
H -1.4423 2.0477 1.1336
H -0.5870 0.8612 -0.9398
O -1.9548 -2.8160 -1.2626
C 0.0912 0.5274 1.0701
H 1.4301 -1.3313 -0.3016
H 1.5625 -0.1066 -1.5819
H 0.3815 -0.3461 1.6620
C -1.1824 -1.9141 -1.1392
O -1.3286 -0.9222 -0.2350
H 1.0212 2.3470 0.3591
C 0.0998 -1.6642 -1.9348
C 1.2630 1.5004 1.0045
C -0.2391 0.0295 -0.3214
F -0.2631 -0.9959 -3.0967
H -0.8830 1.5232 2.7208
H 0.5908 -2.5904 -2.2162
H -1.9588 0.4865 1.7765
C 0.8730 -0.7404 -1.0315
H 2.1689 1.0309 0.6227

Vibrational wavenumbers, cm⁻¹: 69, 85, 120, 167, 225, 243, 260, 299, 359, 386, 396, 475, 526, 671, 703, 745, 847, 900, 903, 936, 946, 976, 998, 1034, 1078, 1089, 1156, 1184, 1212, 1221, 1243, 1294, 1325, 1338, 1359, 1364, 1382, 1409, 1422, 1429, 1475, 1497, 1501, 1514, 1523, 1857, 3025, 3033, 3036, 3047, 3059, 3106, 3110, 3122, 3138, 3140, 3144
Zero-point energy: 461.2 kJ/mol
Entropy at 298.15 K (vibrations below 60 cm^-1 counted as 60): 409.2 J/(mol K)
Rotational constants (GHz): 2.352, 0.897, 0.723

CC(C)[C@H]1C[C@@H](F)C(=O)O1, C7H11FO2

21
CC(C)[C@H]1C[C@@H](F)C(=O)O1
F -3.5593 0.8168 -0.3761
H -0.1508 -1.2366 0.6937
C 1.6220 0.8021 1.2609
H -1.3864 0.6634 1.5913
H -2.9372 -0.8794 0.4804
C -1.3262 0.5780 0.5106
C 2.1584 -0.7362 -0.6493
H -1.1856 1.5689 0.0754
C -2.5399 -0.0600 -0.1225
O -0.6480 -0.8207 -1.2591
O -2.5688 -0.9002 -2.4186
H 3.1364 -0.2727 -0.7709
C -0.2132 -0.3571 0.0445
H 1.0611 1.1023 -0.7912
H 0.9641 1.5811 1.6445
C -1.9780 -0.6381 -1.4172
H 1.8348 -1.1196 -1.6137
H 1.6635 -0.0028 1.9973
H 2.2703 -1.5796 0.0347
H 2.6229 1.2219 1.1754
C 1.1599 0.2685 -0.0900

Vibrational wavenumbers, cm⁻¹: 67, 83, 116, 183, 224, 242, 270, 312, 368, 372, 426, 461, 544, 590, 653, 737, 826, 859, 926, 937, 976, 985, 1036, 1060, 1091, 1157, 1164, 1170, 1201, 1220, 1227, 1285, 1327, 1337, 1354, 1369, 1401, 1410, 1422, 1429, 1496, 1498, 1502, 1514, 1523, 1871, 3018, 3032, 3034, 3041, 3059, 3067, 3106, 3111, 3122, 3139, 3146
Zero-point energy: 461.1 kJ/mol
Entropy at 298.15 K (vibrations below 60 cm^-1 counted as 60): 409.2 J/(mol K)
Rotational constants (GHz): 2.512, 0.857, 0.672

CC(C)[C@H](CCN1CCCCC1)[C@@H](N)c1coc(NCC(=O)O)n1, C17H30N4O3

54
CC(C)[C@H](CCN1CCCCC1)[C@@H](N)c1coc(NCC(=O)O)n1
C 0.9575 4.2182 0.8221
H 2.5942 3.9106 2.1776
H -2.0660 1.3717 0.8458
H 0.8087 4.4455 -0.2358
H 0.5559 5.0529 1.3987
H 2.2030 1.3733 1.8236
N -1.2767 -1.0827 -2.0320
H -1.5408 1.1029 -0.8004
H 0.2404 2.7611 2.2448
C -0.5073 -2.4669 -0.1263
C 2.9479 2.7878 0.3826
C 0.1801 2.9548 1.1570
O 3.6626 -1.5232 -0.5418
H -5.2377 0.1973 -1.3988
H -4.1719 -1.5288 -0.0407
H -0.5099 -0.4346 -1.8918
H 4.1666 -0.8600 -2.6753
C -4.4387 0.1582 1.2183
C -0.3234 -2.8892 1.1414
C 3.1814 -3.6712 -1.5372
H 3.0068 4.9143 0.7954
H -2.4298 -2.4181 -0.9856
H -2.1349 -1.0885 1.2280
N 2.5552 -4.0902 -0.3087
C -4.1550 0.2146 -1.2684
N 0.6918 1.8125 0.4110
C -0.0700 0.5994 0.6731
H -3.8464 1.2605 -1.2285
H -3.6837 -0.2377 -2.1376
C -3.7732 -0.5102 0.0185
C 2.0945 1.5840 0.7434
O 3.8946 -1.7828 -2.7594
C 1.3507 -3.4879 -0.0506
H 0.4494 -0.2084 0.1563
H 2.8974 2.9418 -0.6978
C 2.4428 4.0322 1.1009
O 0.8880 -3.5619 1.2036
H -4.1484 1.2056 1.3057
C 3.5879 -2.2109 -1.5244
C -1.5184 0.6804 0.2052
H 4.0734 -4.2707 -1.7125
H 2.4996 -3.8347 -2.3675
C -1.6431 -1.6929 -0.7567
H 3.1628 -4.0843 0.4958
H 3.9884 2.5851 0.6409
N 0.5921 -2.8695 -0.8951
H -0.8990 -1.8051 -2.6328
H -4.1783 -0.3439 2.1512
H -0.8701 3.0971 0.9090
H -0.0460 0.3394 1.7478
H -5.5232 0.1310 1.1122
H 2.4352 0.6971 0.2085
H -0.8650 -2.8108 2.0632
C -2.2522 -0.6642 0.2245

Vibrational wavenumbers, cm⁻¹: 15, 24, 29, 40, 42, 46, 64, 71, 72, 104, 109, 155, 164, 173, 202, 222, 239, 250, 250, 253, 256, 280, 296, 317, 326, 335, 364, 386, 395, 419, 434, 463, 470, 477, 502, 546, 563, 584, 591, 609, 646, 658, 676, 704, 744, 761, 793, 799, 811, 823, 860, 874, 877, 887, 897, 929, 933, 953, 971, 976, 981, 991, 1008, 1022, 1035, 1045, 1065, 1072, 1075, 1098, 1104, 1138, 1142, 1144, 1155, 1163, 1180, 1180, 1188, 1194, 1199, 1217, 1229, 1255, 1260, 1278, 1290, 1293, 1303, 1306, 1317, 1325, 1327, 1346, 1357, 1362, 1366, 1373, 1386, 1390, 1391, 1395, 1399, 1407, 1414, 1424, 1425, 1430, 1444, 1460, 1481, 1489, 1492, 1493, 1496, 1499, 1503, 1511, 1513, 1520, 1521, 1552, 1619, 1661, 1675, 1824, 2887, 2892, 2901, 3001, 3011, 3020, 3020, 3028, 3033, 3033, 3035, 3055, 3074, 3076, 3082, 3084, 3086, 3087, 3092, 3097, 3102, 3105, 3110, 3138, 3145, 3308, 3490, 3566, 3597, 3768
Zero-point energy: 1249.1 kJ/mol
Entropy at 298.15 K (vibrations below 60 cm^-1 counted as 60): 703.3 J/(mol K)
Rotational constants (GHz): 0.229, 0.187, 0.120

CC(=O)Oc1cccc(S(=O)(=O)NCN(C)C)c1, C11H16N2O4S

34
CC(=O)Oc1cccc(S(=O)(=O)NCN(C)C)c1
O -0.0006 2.0739 -2.2197
C -3.1951 0.3584 1.4470
H 2.5580 -1.5523 1.0644
C -1.6275 0.4318 -0.3917
H 1.5890 2.2706 0.7104
C -2.8515 1.6608 1.7952
H -3.9392 -0.1942 2.0015
O 0.0264 3.8972 -0.5130
C -1.8781 2.3461 1.0788
C 1.6779 0.4675 -0.3266
N 1.4065 1.8993 -0.2131
C -2.0123 -2.4944 0.0108
H 1.4865 0.1865 -1.3709
C 3.9841 0.7368 -0.9036
O -0.8686 -2.2961 0.3104
H 4.2696 -1.3423 0.6703
C -2.5753 -0.2397 0.3620
H 3.1195 -1.7857 -0.6033
H 3.9003 0.2003 -1.8601
S 0.0477 2.5168 -0.8657
H 4.9972 0.6162 -0.5252
C -2.6047 -3.7992 -0.4187
H -3.3404 2.1372 2.6322
O -2.9740 -1.5240 0.0145
H -1.5912 3.3544 1.3381
C 3.2541 -1.1889 0.3108
H -1.8608 -4.5812 -0.3220
H 3.7986 1.7925 -1.0815
H -3.4794 -4.0260 0.1858
H -2.9295 -3.7201 -1.4545
H 1.0194 -0.1220 0.3170
C -1.2752 1.7200 -0.0075
H -1.1721 -0.0307 -1.2544
N 3.0408 0.2305 0.0822

Vibrational wavenumbers, cm⁻¹: 23, 28, 41, 43, 60, 82, 88, 98, 133, 172, 186, 234, 244, 268, 276, 282, 315, 334, 356, 369, 394, 442, 445, 459, 505, 536, 537, 588, 603, 612, 655, 678, 701, 730, 809, 866, 875, 908, 925, 933, 952, 1001, 1018, 1033, 1058, 1070, 1072, 1072, 1097, 1114, 1119, 1130, 1176, 1193, 1201, 1235, 1244, 1252, 1302, 1309, 1322, 1338, 1388, 1411, 1425, 1444, 1449, 1461, 1480, 1480, 1487, 1494, 1501, 1512, 1514, 1522, 1533, 1640, 1642, 1818, 2954, 2958, 2980, 3052, 3068, 3083, 3093, 3132, 3144, 3146, 3185, 3198, 3213, 3219, 3220, 3557
Zero-point energy: 715.0 kJ/mol
Entropy at 298.15 K (vibrations below 60 cm^-1 counted as 60): 588.3 J/(mol K)
Rotational constants (GHz): 0.450, 0.297, 0.206

C=C[C@H](COC)C[C@@H](C=C)C(=C)C, C12H20O

33
C=C[C@H](COC)C[C@@H](C=C)C(=C)C
H -1.1238 -3.4223 3.1707
C -1.9729 0.9986 2.1337
C 0.3349 -0.0197 -1.3152
C -1.9205 0.4401 -2.3144
H -0.9506 -1.4064 -2.4480
C 2.9410 1.5871 -1.4731
H 0.2368 1.0168 -0.9853
H -2.6838 1.0841 1.3093
H 1.4249 1.1105 1.4035
H 3.9430 1.7413 -1.0828
C -0.3901 -1.7967 2.0472
H 1.3841 0.4942 -3.1328
C -0.5649 -0.7644 0.9665
C 0.4477 1.3906 1.7713
C -1.3054 -2.7038 2.3845
H -2.7881 0.1206 -2.8738
C -0.9035 -0.3865 -2.0744
H -1.9079 1.4605 -1.9524
H 0.5592 -1.7660 2.5734
H 2.2188 2.0142 -0.7724
H -2.2602 -2.7505 1.8761
H 1.5088 -0.7361 0.3403
C 1.5422 -0.1350 -2.2491
H 1.6439 -1.1695 -2.5822
H -1.9389 1.9474 2.6649
H 2.8460 2.1055 -2.4322
H -2.3568 0.2320 2.8092
H 0.5302 -1.9642 -0.4264
O 2.7698 0.1968 -1.6346
H 0.3674 2.3382 2.2864
H -1.5346 -0.9426 0.4914
C 0.5253 -0.9215 -0.0939
C -0.6221 0.6071 1.6148

Vibrational wavenumbers, cm⁻¹: 16, 44, 63, 66, 73, 82, 111, 141, 177, 202, 214, 244, 254, 297, 332, 352, 380, 406, 436, 485, 505, 536, 580, 673, 686, 725, 795, 863, 911, 925, 933, 939, 943, 958, 974, 1002, 1019, 1021, 1024, 1066, 1068, 1110, 1125, 1136, 1159, 1174, 1186, 1222, 1249, 1265, 1280, 1310, 1317, 1321, 1327, 1348, 1382, 1395, 1409, 1410, 1447, 1456, 1464, 1478, 1487, 1498, 1501, 1502, 1508, 1520, 1684, 1691, 1700, 2995, 3000, 3024, 3025, 3028, 3052, 3061, 3078, 3086, 3088, 3124, 3126, 3136, 3137, 3140, 3144, 3145, 3230, 3232, 3233
Zero-point energy: 769.6 kJ/mol
Entropy at 298.15 K (vibrations below 60 cm^-1 counted as 60): 532.1 J/(mol K)
Rotational constants (GHz): 0.950, 0.483, 0.450